Enthalpies of homolysis (computed, gas phase, 298.15 K, some bonds left out, from a machine-learned potential, ±0.02 eV)

C=CC=C([SiH3])C=O:

bond: radicals formed; enthalpy of homolysis (eV)
C-C: [CH]=C + [CH]=C([SiH3])C=O; 4.961
C-Si: C=CC=[C]C=O + [SiH3]; 4.323
C-C: C=CC=[C][SiH3] + [CH]=O; 3.944
C-H: [CH]=CC=C([SiH3])C=O + [H]; 4.858
C-H: C=[C]C=C([SiH3])C=O + [H]; 4.229
C-H: C=C[C]=C([SiH3])C=O + [H]; 4.324
Si-H: C=CC=C([SiH2])C=O + [H]; 3.921
C-H: C=CC=C([SiH3])[C]=O + [H]; 3.913

CC#CC=CN(C)C:

C-C: [CH3] + [C]#CC=CN(C)C; 4.767
C-C: [C]#CC + [CH]=CN(C)C; 6.056
C-N: [CH]=CC#CC + C[N]C; 4.275
C-N: CC#CC=C[N]C + [CH3]; 2.760
C-H: [CH2]C#CC=CN(C)C + [H]; 3.729
C-H: CC#C[C]=CN(C)C + [H]; 4.419
C-H: CC#CC=[C]N(C)C + [H]; 4.612
C-H: [CH2]N(C)C=CC#CC + [H]; 3.924

CC(=O)NC1CCNC1:

C-C: [CH3] + O=[C]NC1CCNC1; 3.820
C-N: C[C]=O + [NH]C1CCNC1; 4.179
C-N: CC([NH])=O + [CH]1CCNC1; 4.122
C-H: [CH2]C(=O)NC1CCNC1 + [H]; 4.285
N-H: CC(=O)[N]C1CCNC1 + [H]; 4.622
C-H: CC(=O)NC1[CH]CNC1 + [H]; 4.272
C-H: CC(=O)NC1C[CH]NC1 + [H]; 3.943
N-H: CC(=O)NC1CC[N]C1 + [H]; 4.021
C-H: CC(=O)NC1[CH]NCC1 + [H]; 3.908

COCOc1nnno1:

C-O: [CH3] + [O]COc1nnno1; 3.639
C-O: C[O] + [CH2]Oc1nnno1; 3.962
C-O: [CH2]OC + [O]c1nnno1; 3.345
C-H: [CH2]OCOc1nnno1 + [H]; 4.276
C-H: CO[CH]Oc1nnno1 + [H]; 4.308

C=CCCCCCC=O:

C-C: [CH]=C + [CH2]CCCCC=O; 4.350
C-C: [CH2]C=C + [CH2]CCCC=O; 3.237
C-C: [CH2]CC=C + [CH2]CCC=O; 3.868
C-C: [CH2]CCC=C + [CH2]CC=O; 3.858
C-C: [CH2]CCCC=C + [CH2]C=O; 3.584
C-C: [CH2]CCCCC=C + [CH]=O; 3.632
C-H: [CH]=CCCCCCC=O + [H]; 4.820
C-H: C=[C]CCCCCC=O + [H]; 4.667
C-H: C=C[CH]CCCCC=O + [H]; 3.736
C-H: C=CC[CH]CCCC=O + [H]; 4.292
C-H: C=CCC[CH]CCC=O + [H]; 4.282
C-H: C=CCCC[CH]CC=O + [H]; 4.292
C-H: C=CCCCC[CH]C=O + [H]; 3.927
C-H: C=CCCCCC[C]=O + [H]; 3.864

CCCOC(=O)O:

C-C: [CH3] + [CH2]COC(=O)O; 3.945
C-C: [CH2]C + [CH2]OC(=O)O; 3.910
C-O: [CH2]CC + [O]C(=O)O; 3.931
C-O: CCC[O] + O=[C]O; 4.424
C-O: CCCO[C]=O + [OH]; 4.840
C-H: [CH2]CCOC(=O)O + [H]; 4.417
C-H: C[CH]COC(=O)O + [H]; 4.316
C-H: CC[CH]OC(=O)O + [H]; 4.286
O-H: CCCOC([O])=O + [H]; 4.768